Conformers, computed (gas phase, atoms numbered as in the SMILES, hydrogens last, from a machine-learned potential, ±0.1 kcal/mol)

C1OC[C@H]2CC[C@@H]2S1

conformer,shape,relative energy (kcal/mol)
1,C5 on C4 equatorial; C6 on C7 equatorial,0.00
2,differs in other angles,2.79

CN(C)CC(=O)/C=C(/O)B(O)O

conformer,shape,relative energy (kcal/mol)
1,C1-N2-C4-C5 -170°; N2-C4-C5-O6 -143°; C4-C5-C7-C8 179°; C7-C8-O9-H22 -180°; C7-C8-B10-O11 -1°; hydrogen bond O9-H···O12 2.02 Å; hydrogen bond O11-H···O6 1.63 Å,0.00
2,C1-N2-C4-C5 -67°; N2-C4-C5-O6 -86°; C4-C5-C7-C8 -177°; C7-C8-O9-H22 180°; C7-C8-B10-O11 180°; hydrogen bond O9-H···O11 2.02 Å; hydrogen bond O12-H···O6 1.63 Å,2.33
3,C1-N2-C4-C5 -60°; N2-C4-C5-O6 89°; C4-C5-C7-C8 175°; C7-C8-O9-H22 180°; C7-C8-B10-O11 -180°; hydrogen bond O9-H···O11 2.01 Å; hydrogen bond O12-H···O6 1.63 Å,2.34
4,C1-N2-C4-C5 65°; N2-C4-C5-O6 83°; C4-C5-C7-C8 178°; C7-C8-O9-H22 -180°; C7-C8-B10-O11 180°; hydrogen bond O9-H···O11 2.02 Å; hydrogen bond O12-H···O6 1.62 Å,2.35

CN(C)CC(=O)/C=C(\O)B(O)O

conformer,shape,relative energy (kcal/mol)
1,C1-N2-C4-C5 -167°; N2-C4-C5-O6 -150°; C4-C5-C7-C8 177°; C7-C8-O9-H22 0°; C7-C8-B10-O11 179°; hydrogen bond O9-H···O6 1.68 Å,0.00
2,C1-N2-C4-C5 63°; N2-C4-C5-O6 -87°; C4-C5-C7-C8 -177°; C7-C8-O9-H22 0°; C7-C8-B10-O11 179°; hydrogen bond O9-H···O6 1.67 Å,2.18
3,C1-N2-C4-C5 -71°; N2-C4-C5-O6 150°; C4-C5-C7-C8 -177°; C7-C8-O9-H22 0°; C7-C8-B10-O11 1°; hydrogen bond O9-H···O6 1.68 Å,2.26
4,C1-N2-C4-C5 -168°; N2-C4-C5-O6 -149°; C4-C5-C7-C8 179°; C7-C8-O9-H22 -1°; C7-C8-B10-O11 -178°; hydrogen bond O9-H···O6 1.70 Å,6.46
5,C1-N2-C4-C5 -63°; N2-C4-C5-O6 84°; C4-C5-C7-C8 177°; C7-C8-O9-H22 0°; C7-C8-B10-O11 180°; hydrogen bond O9-H···O6 1.68 Å,8.55

C=CCCN(C)C(=O)CCC#N

conformer,shape,relative energy (kcal/mol)
1,C1-C2-C3-C4 103°; C2-C3-C4-N5 -66°; C3-C4-N5-C6 -67°; C4-N5-C7-O8 -170°; N5-C7-C9-C10 177°,0.00
2,C1-C2-C3-C4 -112°; C2-C3-C4-N5 57°; C3-C4-N5-C6 -99°; C4-N5-C7-O8 9°; N5-C7-C9-C10 159°,0.33
3,C1-C2-C3-C4 100°; C2-C3-C4-N5 -66°; C3-C4-N5-C6 -70°; C4-N5-C7-O8 -169°; N5-C7-C9-C10 -168°,0.47
4,C1-C2-C3-C4 116°; C2-C3-C4-N5 179°; C3-C4-N5-C6 83°; C4-N5-C7-O8 -5°; N5-C7-C9-C10 179°,0.51
5,C1-C2-C3-C4 -116°; C2-C3-C4-N5 -178°; C3-C4-N5-C6 -78°; C4-N5-C7-O8 -172°; N5-C7-C9-C10 -178°,0.74

COC(=O)CC(=S)OCC(=O)O

conformer,shape,relative energy (kcal/mol)
1,C1-O2-C3-O4 -1°; O2-C3-C5-C6 176°; C3-C5-C6-S7 107°; C5-C6-O8-C9 179°; C6-O8-C9-C10 77°,0.00
2,C1-O2-C3-O4 1°; O2-C3-C5-C6 -176°; C3-C5-C6-S7 -107°; C5-C6-O8-C9 -176°; C6-O8-C9-C10 -75°,0.77
3,C1-O2-C3-O4 -1°; O2-C3-C5-C6 -24°; C3-C5-C6-S7 -88°; C5-C6-O8-C9 -180°; C6-O8-C9-C10 -76°,0.83
4,C1-O2-C3-O4 -3°; O2-C3-C5-C6 -39°; C3-C5-C6-S7 -81°; C5-C6-O8-C9 -178°; C6-O8-C9-C10 75°,1.18
5,C1-O2-C3-O4 0°; O2-C3-C5-C6 174°; C3-C5-C6-S7 104°; C5-C6-O8-C9 176°; C6-O8-C9-C10 178°,1.25

CC(=O)O/C=C\N(C)CB(O)O

conformer,shape,relative energy (kcal/mol)
1,C1-C2-O4-C5 -179°; C2-O4-C5-C6 169°; C5-C6-N7-C8 -157°; C6-N7-C9-B10 -63°; N7-C9-B10-O11 14°,0.00
2,C1-C2-O4-C5 180°; C2-O4-C5-C6 163°; C5-C6-N7-C8 -156°; C6-N7-C9-B10 -64°; N7-C9-B10-O11 16°,0.03
3,C1-C2-O4-C5 -180°; C2-O4-C5-C6 177°; C5-C6-N7-C8 -7°; C6-N7-C9-B10 70°; N7-C9-B10-O11 156°,0.92